# Calculated proton affinities of COC(=O)c1nc2ccc(N)cc2[nH]1 (gas phase, 298.15 K, machine-learned potential, ±2 kJ/mol)

ion formed: atom; proton affinity (kJ/mol)
COC(=O)c1[nH]c2cc(N)ccc2[nH+]1: N; 970
COC(=[OH+])c1nc2ccc(N)cc2[nH]1: O; 896
COC(=O)c1nc2ccc([NH3+])cc2[nH]1: N; 883
C[OH+]C(=O)c1nc2ccc(N)cc2[nH]1: O; 820